Distorted molecules: calculated positions (Å) and forces (eV/Å, ±0.009); atoms in the order of the SMILES, hydrogens last

**N#CCc1ccnc(CO)n1**

Energy above the relaxed shape: 1.741 eV

atom x y z Fx Fy Fz
N1 2.781 0.581 3.394 0.013 -0.008 0.010
C2 2.208 -0.105 2.661 -0.031 0.011 -0.038
C3 1.463 -0.935 1.717 -0.066 0.024 -0.071
C4 0.626 -0.139 0.745 0.610 1.760 0.825
C5 0.566 1.249 0.740 0.683 -1.599 0.733
C6 -0.251 1.828 -0.216 -1.501 -1.042 -1.853
N7 -0.949 1.102 -1.091 0.472 -1.743 0.478
C8 -0.794 -0.484 -0.981 -2.244 11.011 -2.138
C9 -1.598 -1.050 -1.984 -1.212 -3.064 -1.638
O10 -2.388 -0.271 -2.841 0.470 0.187 0.580
N11 -0.064 -0.879 -0.121 3.304 -4.883 3.741
H12 0.812 -1.610 2.270 -0.003 -0.031 0.016
H13 2.160 -1.556 1.155 0.022 -0.026 0.002
H14 1.127 1.845 1.443 0.023 -0.058 0.030
H15 -0.354 2.902 -0.288 -0.031 0.079 -0.033
H16 -0.884 -1.646 -2.558 -0.273 -0.336 -0.362
H17 -2.221 -1.747 -1.421 -0.314 -0.369 -0.382
H18 -2.216 0.649 -2.606 0.081 0.086 0.098

Bond to hydrogen, length, relaxed length, force on H away from its neighbour:
C3–H12 1.089 1.089 0.029
C3–H13 1.090 1.090 0.028
C5–H14 1.079 1.079 -0.001
C6–H15 1.081 1.081 0.084
C9–H16 1.093 1.093 0.195
C9–H17 1.091 1.091 0.218
O10–H18 0.965 0.965 0.120

**CCc1ccc(OC(C)=O)cc1**

Energy above the relaxed shape: 9.876 eV

atom x y z Fx Fy Fz
C1 2.284 2.132 -2.320 16.781 -0.826 5.095
C2 2.420 2.078 -0.446 -6.390 3.308 -3.188
C3 1.339 1.241 0.012 4.458 -9.003 -2.119
C4 1.598 -0.341 -0.080 3.304 6.591 0.178
C5 0.661 -1.067 0.453 9.557 -7.697 -2.970
C6 -0.349 -0.625 0.968 -16.254 1.379 3.160
O7 -1.344 -1.693 1.323 -1.755 -0.383 -1.135
C8 -2.584 -1.934 0.463 4.549 6.154 -4.812
C9 -3.388 -2.834 1.111 -4.715 -5.966 3.109
O10 -2.864 -1.294 -0.624 1.696 -2.880 5.166
C11 -1.035 0.548 0.716 12.194 -0.889 -2.337
C12 0.087 1.409 0.218 -6.975 5.737 1.834
H13 1.497 2.498 -2.297 -13.038 5.823 -1.074
H14 2.611 1.238 -2.725 -0.097 -1.592 -0.658
H15 3.325 3.015 -2.407 -3.546 -2.527 -0.377
H16 2.083 3.046 0.040 1.542 -0.254 -1.188
H17 3.302 1.718 -0.271 5.042 -1.605 1.401
H18 2.631 -0.684 -0.124 -0.291 -0.117 -0.761
H19 0.977 -2.126 0.536 -0.974 0.449 0.180
H20 -3.017 -3.942 1.542 -0.174 3.369 -1.147
H21 -4.283 -3.157 0.465 1.389 0.798 0.713
H22 -3.853 -2.304 1.997 0.613 -0.653 -0.763
H23 -1.894 0.852 0.970 -6.254 2.034 1.714
H24 -0.096 2.541 0.193 -0.662 -1.250 -0.024

Bond to hydrogen, length, relaxed length, force on H away from its neighbour:
C1–H13 0.868 1.090 14.244
C1–H14 1.034 1.090 1.603
C1–H15 1.368 1.089 -4.306
C2–H16 1.134 1.091 -1.184
C2–H17 0.969 1.090 5.441
C4–H18 1.089 1.083 -0.208
C5–H19 1.108 1.081 -0.693
C9–H20 1.245 1.089 -3.446
C9–H21 1.150 1.084 -1.706
C9–H22 1.132 1.088 -1.154
C11–H23 0.946 1.080 6.793
C12–H24 1.147 1.082 -1.128

**C=CO[C@H](/C=C\c1ccc(C)cc1)SC**

Energy above the relaxed shape: 0.688 eV

atom x y z Fx Fy Fz
C1 0.685 -1.914 2.141 -0.005 0.015 -0.012
C2 1.823 -1.378 2.585 -0.003 -0.012 0.029
O3 2.556 -0.370 2.041 0.006 0.008 -0.016
C4 2.015 0.237 0.869 -0.011 -0.010 0.017
C5 2.327 -0.593 -0.335 -0.015 0.008 -0.001
C6 1.471 -0.936 -1.305 0.033 -0.094 -0.041
C7 0.061 -0.537 -1.418 -0.447 0.035 -0.050
C8 -0.880 -1.474 -1.853 -2.328 -0.745 -0.554
C9 -2.312 -1.234 -1.981 7.519 7.725 3.391
C10 -2.675 0.135 -1.621 -0.593 -2.251 -0.761
C11 -4.128 0.503 -1.727 -0.039 0.224 0.067
C12 -1.731 1.079 -1.215 0.099 -0.434 -0.112
C13 -0.384 0.754 -1.115 -0.045 0.021 0.003
S14 2.770 1.860 0.684 -0.002 0.017 0.001
C15 2.136 2.621 2.189 0.015 0.012 -0.016
H16 0.193 -1.619 1.228 0.002 -0.006 0.000
H17 0.237 -2.699 2.729 0.001 -0.007 -0.002
H18 2.297 -1.722 3.494 0.001 0.004 -0.004
H19 0.940 0.369 1.007 -0.001 -0.001 -0.005
H20 3.342 -0.971 -0.362 -0.010 0.003 -0.011
H21 1.833 -1.613 -2.072 -0.020 0.018 0.026
H22 -0.553 -2.473 -2.110 0.253 -0.025 0.027
H23 -2.938 -1.892 -2.268 -4.295 -4.506 -1.967
H24 -4.278 1.277 -2.480 -0.034 0.012 -0.002
H25 -4.502 0.891 -0.780 -0.034 0.013 -0.004
H26 -4.731 -0.359 -2.002 -0.006 0.022 0.003
H27 -2.052 2.086 -0.982 -0.056 -0.053 -0.023
H28 0.333 1.514 -0.833 0.022 0.022 0.007
H29 2.483 2.073 3.060 0.002 -0.009 0.013
H30 1.049 2.657 2.173 -0.009 -0.003 0.003
H31 2.526 3.635 2.219 -0.003 -0.006 -0.003

Bond to hydrogen, length, relaxed length, force on H away from its neighbour:
C1–H16 1.078 1.078 -0.003
C1–H17 1.078 1.078 0.004
C2–H18 1.081 1.081 -0.004
C4–H19 1.092 1.092 0.000
C5–H20 1.083 1.083 -0.010
C6–H21 1.085 1.085 -0.036
C8–H22 1.082 1.082 0.093
C9–H23 0.952 1.082 6.528
C11–H24 1.090 1.090 0.015
C11–H25 1.090 1.090 0.013
C11–H26 1.087 1.087 -0.015
C12–H27 1.082 1.082 -0.038
C13–H28 1.082 1.082 0.032
C15–H29 1.086 1.086 0.016
C15–H30 1.088 1.088 0.009
C15–H31 1.087 1.087 -0.007

**C=C[C@H](C=O)P(C)C**

Energy above the relaxed shape: 1.969 eV

atom x y z Fx Fy Fz
C1 -1.362 1.198 -1.481 -0.143 -0.121 0.496
C2 -0.250 1.194 -0.745 1.883 0.811 -3.025
C3 0.088 0.811 0.557 -8.342 -1.484 5.354
C4 0.770 1.660 1.492 2.217 0.310 -0.575
O5 1.724 2.228 1.016 0.984 1.408 0.554
P6 0.290 -0.949 1.069 0.641 0.014 -0.447
C7 1.672 -1.149 -0.120 0.290 -0.861 0.081
C8 -1.039 -1.825 0.165 -0.042 0.189 -0.038
H9 -1.337 1.455 -2.530 0.080 0.082 0.084
H10 -2.326 0.958 -1.051 -0.011 -0.069 0.055
H11 0.699 1.455 -1.195 -0.059 0.353 -1.034
H12 -1.192 0.929 1.166 2.764 -0.516 -1.170
H13 0.592 1.672 2.582 -0.424 -0.141 -0.291
H14 2.477 -0.463 0.136 -0.015 0.019 0.039
H15 2.052 -2.167 -0.032 0.155 0.004 -0.154
H16 1.364 -0.975 -1.151 -0.037 -0.003 0.036
H17 -1.985 -1.703 0.691 -0.002 0.023 0.002
H18 -0.797 -2.888 0.152 0.061 0.000 0.014
H19 -1.144 -1.467 -0.860 0.002 -0.020 0.021

Bond to hydrogen, length, relaxed length, force on H away from its neighbour:
C1–H9 1.080 1.080 -0.060
C1–H10 1.082 1.082 0.047
C2–H11 1.082 1.082 0.463
C3–H12 1.422 1.093 -3.031
C4–H13 1.105 1.105 -0.220
C7–H14 1.088 1.088 0.010
C7–H15 1.090 1.090 0.038
C7–H16 1.090 1.090 -0.024
C8–H17 1.089 1.089 0.005
C8–H18 1.090 1.090 0.013
C8–H19 1.091 1.091 -0.026

**O=C(O)C/C=C/C=N/c1ccncc1**

Energy above the relaxed shape: 0.710 eV

atom x y z Fx Fy Fz
O1 4.208 1.554 1.180 0.030 -0.037 0.004
C2 3.634 2.606 1.102 -0.053 0.019 -0.006
O3 4.100 3.741 1.657 0.039 0.007 0.017
C4 2.339 2.848 0.369 0.024 0.023 -0.027
C5 1.653 1.577 0.000 -0.005 0.002 0.018
C6 0.354 1.344 0.219 -0.004 -0.044 -0.012
C7 -0.268 0.087 -0.160 -0.042 -0.004 0.001
N8 -1.516 -0.114 0.029 -0.015 0.075 -0.029
C9 -2.032 -1.374 -0.317 -0.198 -0.439 -0.142
C10 -1.444 -2.568 0.093 0.048 0.088 0.025
C11 -2.046 -3.767 -0.272 -0.509 0.487 -0.348
N12 -3.159 -3.853 -1.002 -1.729 0.683 -1.130
C13 -3.824 -2.706 -1.452 9.711 0.959 6.322
C14 -3.210 -1.447 -1.058 -1.912 -1.371 -1.229
H15 4.936 3.514 2.083 -0.030 0.008 -0.015
H16 1.701 3.494 0.971 -0.002 0.001 0.010
H17 2.600 3.420 -0.527 -0.004 -0.014 0.014
H18 2.264 0.812 -0.462 0.006 -0.008 -0.004
H19 -0.286 2.078 0.692 -0.008 0.016 0.005
H20 0.375 -0.669 -0.621 0.004 -0.001 0.002
H21 -0.553 -2.564 0.707 -0.008 0.003 -0.007
H22 -1.609 -4.705 0.043 -0.049 -0.038 -0.032
H23 -4.620 -2.777 -1.970 -5.418 -0.651 -3.521
H24 -3.707 -0.542 -1.375 0.121 0.232 0.084

Bond to hydrogen, length, relaxed length, force on H away from its neighbour:
O3–H15 0.965 0.965 -0.034
C4–H16 1.089 1.089 0.007
C4–H17 1.095 1.095 -0.020
C5–H18 1.083 1.083 0.011
C6–H19 1.083 1.083 0.018
C7–H20 1.094 1.094 0.002
C10–H21 1.082 1.082 -0.011
C11–H22 1.082 1.082 0.004
C13–H23 0.952 1.082 6.492
C14–H24 1.080 1.080 0.114

**FC(F)(F)/C=C/C=C/C1CC1**

Energy above the relaxed shape: 0.403 eV

atom x y z Fx Fy Fz
F1 3.131 2.806 -2.012 -0.035 0.031 -1.385
C2 2.722 2.709 -0.756 0.500 0.677 -0.379
F3 2.679 3.967 -0.314 -0.127 0.543 0.510
F4 3.699 2.095 -0.138 0.745 -0.705 1.155
C5 1.433 2.058 -0.646 -2.068 -1.519 0.651
C6 1.212 0.904 0.067 1.433 2.226 -1.198
C7 -0.030 0.265 0.158 -2.283 -2.502 1.360
C8 -0.218 -0.903 0.909 0.183 2.887 -2.095
C9 -1.487 -1.633 0.996 1.597 0.520 2.738
C10 -2.599 -1.449 0.088 -2.112 0.852 -0.605
C11 -1.768 -2.663 0.003 -0.637 -2.507 -0.533
H12 0.603 2.573 -1.162 0.590 -0.385 0.295
H13 2.049 0.468 0.578 0.284 -0.205 0.164
H14 -0.910 0.703 -0.339 0.548 -0.162 0.183
H15 0.657 -1.283 1.388 0.311 -0.435 0.425
H16 -1.721 -1.887 2.045 -0.061 0.036 -0.694
H17 -2.550 -0.749 -0.723 0.227 0.236 -0.116
H18 -3.609 -1.512 0.510 0.523 -0.150 -0.204
H19 -1.103 -2.789 -0.834 0.108 0.166 -0.077
H20 -2.216 -3.598 0.356 0.274 0.395 -0.196

Bond to hydrogen, length, relaxed length, force on H away from its neighbour:
C5–H12 1.105 1.081 -0.761
C6–H13 1.073 1.084 0.383
C7–H14 1.101 1.084 -0.585
C8–H15 1.067 1.086 0.600
C9–H16 1.104 1.083 -0.655
C10–H17 1.072 1.079 0.252
C10–H18 1.096 1.079 -0.552
C11–H19 1.076 1.079 0.107
C11–H20 1.095 1.079 -0.512